## Calculated reaction thermochemistry (gas phase, 298.15 K, ±2 kJ/mol)

reaction	type	reaction enthalpy (kJ/mol)
C1=CC(C2CCC2)C1 + [H][H] → CCC(C)C1C=CC1	opening of the four-membered ring with hydrogen	-148
C1=CC(C2CCC2)C1 + [H][H] → CCCCC1C=CC1	opening of the four-membered ring with hydrogen	-142
C1=CC(C2CCC2)C1 + Cl → ClC1CCC1C1CCC1	addition of hydrogen chloride to the C=C bond	-89
C1=CC(C2CCC2)C1 + [H][H] → C1CC(C2CCC2)C1	hydrogenation of the C=C bond	-136
C1=CC(C2CCC2)C1 + ClCl → ClC1CC(C2C=CC2)C1 + Cl	chlorination of a saturated carbon	-136
C1=CC(C2CCC2)C1 + O → OC1CCC1C1CCC1	addition of water to the C=C bond	-65
C1=CC(C2CCC2)C1 + Br → BrC1CC(C2CCC2)C1	addition of hydrogen bromide to the C=C bond	-95
C1=CC(C2CCC2)C1 + O → OC1CC(C2CCC2)C1	addition of water to the C=C bond	-65